Electron affinities of radicals (computed, gas phase, 298.15 K, ±0.03 eV):

radical	anion	electron affinity (eV)
[NH]Cc1cccc(C(=O)OCC2CC2)c1	[NH-]Cc1cccc(C(=O)OCC2CC2)c1	1.160
[CH2]C(=O)CC=Cc1cccc(C(C)=O)c1	[CH2-]C(=O)CC=Cc1cccc(C(C)=O)c1	2.166
CC(=O)[CH]C=Cc1cccc(C(C)=O)c1	CC(=O)[CH-]C=Cc1cccc(C(C)=O)c1	2.207
[CH2]C(=O)c1cccc(C=CCC(C)=O)c1	[CH2-]C(=O)c1cccc(C=CCC(C)=O)c1	2.365
N#C[CH]S(=O)(=O)NCBr	N#C[CH-]S(=O)(=O)NCBr	3.396